Relaxed molecules, computed positions (Å). Atoms in no particular order

atom x y z
H1 1.034 2.302 -1.245
N2 -1.064 -1.506 -0.489
H3 2.578 2.423 -0.758
H4 2.141 0.169 -1.668
N5 0.075 -1.118 -1.109
H6 -1.589 -2.282 -0.849
H7 -3.303 -0.911 0.953
C8 -0.278 0.086 0.785
N9 1.697 1.969 -0.557
N10 -2.434 -1.112 1.426
C11 0.559 -0.161 -0.328
H12 -0.149 0.828 1.552
H13 -2.412 -0.607 2.297
C14 -1.314 -0.808 0.642
H15 2.616 0.208 0.028
C16 1.841 0.517 -0.676

Bonds of each atom but hydrogen, with their lengths:
N2: N5 1.354, H6 1.004, C14 1.352
N5: N2 1.354, C11 1.327
C8: C11 1.414, H12 1.075, C14 1.376
N9: H1 1.012, H3 1.011, C16 1.464
N10: H7 1.010, H13 1.007, C14 1.401
C11: N5 1.327, C8 1.414, C16 1.491
C14: N2 1.352, C8 1.376, N10 1.401
C16: H4 1.093, N9 1.464, C11 1.491, H15 1.092

Aromatic bonds: N2:N5, N2:C14, N5:C11, C8:C11, C8:C14

SMILES: NCc1cc(N)[nH]n1

Atoms in the order of the SMILES: N9, C16, C11, C8, C14, N10, N2, N5


atom x y z
O1 -1.543 0.623 -0.304
C2 0.426 -0.612 0.003
H3 -0.275 2.402 0.431
C4 -0.390 0.592 0.021
O5 0.870 -2.897 -0.386
O6 0.320 1.642 0.445
N7 0.591 -1.752 -0.209

Bonds of each atom but hydrogen, with their lengths:
O1: C4 1.198
C2: C4 1.455, N7 1.171
C4: O1 1.198, C2 1.455, O6 1.337
O5: N7 1.192
O6: H3 0.965, C4 1.337
N7: C2 1.171, O5 1.192

Double bond: O1=C4
Triple bond: C2#N7

SMILES: O=C(O)C#[N+][O-]

Atoms in the order of the SMILES: O1, C4, O6, C2, N7, O5


atom x y z
H1 1.475 1.111 2.360
C2 2.252 0.888 -0.678
C3 -5.302 0.403 1.795
C4 -5.399 1.259 2.857
C5 2.713 0.045 -1.693
C6 1.040 -0.921 0.307
C7 0.951 1.347 1.431
H8 -6.147 -0.115 1.371
C9 -0.489 1.258 1.667
C10 3.547 -1.739 -3.669
H11 2.554 1.928 -0.687
H12 0.377 -1.299 1.074
H13 3.355 0.444 -2.461
S14 -3.880 1.914 3.286
H15 -3.670 -0.348 0.494
C16 1.486 -1.770 -0.688
H17 1.213 2.375 1.178
O18 2.707 -2.201 -2.631
H19 3.741 -2.598 -4.302
C20 -1.681 1.155 1.839
H21 -6.282 1.539 3.404
C22 2.327 -1.290 -1.696
H23 4.490 -1.358 -3.274
C24 1.420 0.425 0.327
H25 1.194 -2.810 -0.711
C26 -3.078 1.038 2.034
C27 -3.972 0.275 1.321
H28 3.058 -0.959 -4.253

Bonds of each atom but hydrogen, with their lengths:
C2: C5 1.398, H11 1.083, C24 1.384
C3: C4 1.367, H8 1.078, C27 1.418
C4: C3 1.367, S14 1.709, H21 1.076
C5: C2 1.398, H13 1.078, C22 1.390
C6: H12 1.082, C16 1.382, C24 1.399
C7: H1 1.092, C9 1.462, H17 1.091, C24 1.513
C9: C7 1.462, C20 1.209
C10: O18 1.413, H19 1.085, H23 1.091, H28 1.090
S14: C4 1.709, C26 1.726
C16: C6 1.382, C22 1.398, H25 1.080
O18: C10 1.413, C22 1.360
C20: C9 1.209, C26 1.415
C22: C5 1.390, C16 1.398, O18 1.360
C24: C2 1.384, C6 1.399, C7 1.513
C26: S14 1.726, C20 1.415, C27 1.375
C27: C3 1.418, H15 1.079, C26 1.375

Triple bond: C9#C20
Aromatic bonds: C2:C5, C2:C24, C3:C4, C3:C27, C4:S14, C5:C22, C6:C16, C6:C24, S14:C26, C16:C22, C26:C27

SMILES: COc1ccc(CC#Cc2cccs2)cc1

Atoms in the order of the SMILES: C10, O18, C22, C16, C6, C24, C7, C9, C20, C26, C27, C3, C4, S14, C2, C5